# Hydrolysis of the C(=O)-N bond with O by substituent, computed (isolated molecules, 298.15 K, from a machine-learned potential, ±0.7 kcal/mol)

substituent	molecule	product	reaction enthalpy (kcal/mol)
dimethylamino	CN(C)CN(C)C(=O)C[N+](=O)[O-]	CNCN(C)C + O=C(O)C[N+](=O)[O-]	9.0
4-aminophenyl	CN(Cc1ccc(N)cc1)C(=O)C[N+](=O)[O-]	CNCc1ccc(N)cc1 + O=C(O)C[N+](=O)[O-]	9.8
aminomethyl	CN(CCN)C(=O)C[N+](=O)[O-]	CNCCN + O=C(O)C[N+](=O)[O-]	9.2
acetyl	CC(=O)CN(C)C(=O)C[N+](=O)[O-]	CNCC(C)=O + O=C(O)C[N+](=O)[O-]	7.7
cyclopropyl	CN(CC1CC1)C(=O)C[N+](=O)[O-]	CNCC1CC1 + O=C(O)C[N+](=O)[O-]	8.8
formyl	CN(CC=O)C(=O)C[N+](=O)[O-]	CNCC=O + O=C(O)C[N+](=O)[O-]	6.8
ethynyl	C#CCN(C)C(=O)C[N+](=O)[O-]	C#CCNC + O=C(O)C[N+](=O)[O-]	6.8
trifluoromethyl	CN(CC(F)(F)F)C(=O)C[N+](=O)[O-]	CNCC(F)(F)F + O=C(O)C[N+](=O)[O-]	6.1
methylsulfonyl	CN(CS(C)(=O)=O)C(=O)C[N+](=O)[O-]	CNCS(C)(=O)=O + O=C(O)C[N+](=O)[O-]	7.9
propargyl	C#CCCN(C)C(=O)C[N+](=O)[O-]	C#CCCNC + O=C(O)C[N+](=O)[O-]	8.0
methoxy	COCN(C)C(=O)C[N+](=O)[O-]	CNCOC + O=C(O)C[N+](=O)[O-]	6.9
fluoro	CN(CF)C(=O)C[N+](=O)[O-]	CNCF + O=C(O)C[N+](=O)[O-]	3.1